Bond dissociation enthalpies (computed, isolated molecules, 298.15 K, ±0.5 kcal/mol):

**Cc1ccc(C[SiH2]CN)cc1**

bond: radicals formed, bond dissociation enthalpy (kcal/mol)
C-Si: [CH2]c1ccc(C)cc1 + NC[SiH2], 78.1
C-Si: Cc1ccc(C[SiH2])cc1 + [CH2]N, 78.5
C-N: [CH2][SiH2]Cc1ccc(C)cc1 + [NH2], 81.0
C-H: Cc1ccc(C[SiH2][CH]N)cc1 + [H], 85.6
C-H: Cc1ccc([CH][SiH2]CN)cc1 + [H], 88.3
C-H: [CH2]c1ccc(C[SiH2]CN)cc1 + [H], 89.0
Si-H: Cc1ccc(C[SiH]CN)cc1 + [H], 92.7
N-H: Cc1ccc(C[SiH2]C[NH])cc1 + [H], 95.7
C-C: Cc1cc[c]cc1 + [CH2][SiH2]CN, 102.6
C-C: [CH3] + NC[SiH2]Cc1cc[c]cc1, 103.2
C-H: Cc1[c]cc(C[SiH2]CN)cc1 + [H], 112.3
C-H: Cc1c[c]c(C[SiH2]CN)cc1 + [H], 112.4

**ClC[SiH2]C1CC1**

C-Cl: [Cl] + [CH2][SiH2]C1CC1, 80.7
C-Si: [CH2]Cl + [SiH2]C1CC1, 85.1
Si-H: ClC[SiH]C1CC1 + [H], 92.7
C-H: Cl[CH][SiH2]C1CC1 + [H], 94.4
C-Si: [SiH2]CCl + [CH]1CC1, 97.5
C-H: ClC[SiH2][C]1CC1 + [H], 102.4
C-H: ClC[SiH2]C1[CH]C1 + [H], 107.8

**ClC[SiH2]c1ccc(Cl)cc1**

C-Cl: [Cl] + [CH2][SiH2]c1ccc(Cl)cc1, 80.8
C-Si: [CH2]Cl + [SiH2]c1ccc(Cl)cc1, 83.3
Si-H: ClC[SiH]c1ccc(Cl)cc1 + [H], 91.5
C-H: Cl[CH][SiH2]c1ccc(Cl)cc1 + [H], 94.7
C-Cl: ClC[SiH2]c1cc[c]cc1 + [Cl], 96.8
C-Si: [SiH2]CCl + Clc1cc[c]cc1, 100.9
C-H: ClC[SiH2]c1[c]cc(Cl)cc1 + [H], 111.5
C-H: ClC[SiH2]c1c[c]c(Cl)cc1 + [H], 114.3

**Cl[SiH2]Cc1ccc(Cl)cc1**

C-Si: [SiH2]Cl + [CH2]c1ccc(Cl)cc1, 77.7
C-H: Cl[SiH2][CH]c1ccc(Cl)cc1 + [H], 88.4
Si-H: Cl[SiH]Cc1ccc(Cl)cc1 + [H], 92.4
C-Cl: Cl[SiH2]Cc1cc[c]cc1 + [Cl], 97.1
C-C: [CH2][SiH2]Cl + Clc1cc[c]cc1, 102.5
Cl-Si: [Cl] + [SiH2]Cc1ccc(Cl)cc1, 112.5
C-H: Cl[SiH2]Cc1[c]cc(Cl)cc1 + [H], 113.0
C-H: Cl[SiH2]Cc1c[c]c(Cl)cc1 + [H], 114.5

**Clc1ccc(C[SiH2]Br)cc1**

C-Si: [CH2]c1ccc(Cl)cc1 + [SiH2]Br, 76.8
C-H: Clc1ccc([CH][SiH2]Br)cc1 + [H], 88.2
Si-H: Clc1ccc(C[SiH]Br)cc1 + [H], 91.5
Br-Si: [SiH2]Cc1ccc(Cl)cc1 + [Br], 96.1
C-Cl: [Cl] + Br[SiH2]Cc1cc[c]cc1, 97.1
C-C: Clc1cc[c]cc1 + [CH2][SiH2]Br, 102.4
C-H: Clc1c[c]c(C[SiH2]Br)cc1 + [H], 113.0
C-H: Clc1[c]cc(C[SiH2]Br)cc1 + [H], 114.5

**Clc1ccc([SiH2]CC2CC2)cc1**

C-Si: [SiH2]c1ccc(Cl)cc1 + [CH2]C1CC1, 83.3
Si-H: Clc1ccc([SiH]CC2CC2)cc1 + [H], 91.5
C-H: Clc1ccc([SiH2][CH]C2CC2)cc1 + [H], 94.7
C-C: [CH2][SiH2]c1ccc(Cl)cc1 + [CH]1CC1, 96.4
C-Cl: [Cl] + [c]1ccc([SiH2]CC2CC2)cc1, 96.9
C-Si: Clc1cc[c]cc1 + [SiH2]CC1CC1, 101.2
C-H: Clc1ccc([SiH2]C[C]2CC2)cc1 + [H], 104.6
C-H: Clc1ccc([SiH2]CC2[CH]C2)cc1 + [H], 108.6
C-H: Clc1c[c]c([SiH2]CC2CC2)cc1 + [H], 111.3
C-H: Clc1[c]cc([SiH2]CC2CC2)cc1 + [H], 114.1

**Clc1ccc([SiH2]Cc2cccs2)cc1**

C-Si: [SiH2]c1ccc(Cl)cc1 + [CH2]c1cccs1, 73.4
C-H: Clc1ccc([SiH2][CH]c2cccs2)cc1 + [H], 85.7
Si-H: Clc1ccc([SiH]Cc2cccs2)cc1 + [H], 92.1
C-Cl: [Cl] + [c]1ccc([SiH2]Cc2cccs2)cc1, 96.9
C-Si: Clc1cc[c]cc1 + [SiH2]Cc1cccs1, 102.1
C-C: [CH2][SiH2]c1ccc(Cl)cc1 + [c]1cccs1, 107.8
C-H: Clc1c[c]c([SiH2]Cc2cccs2)cc1 + [H], 111.5
C-H: Clc1[c]cc([SiH2]Cc2cccs2)cc1 + [H], 114.2
C-H: Clc1ccc([SiH2]Cc2c[c]cs2)cc1 + [H], 115.3
C-H: Clc1ccc([SiH2]Cc2[c]ccs2)cc1 + [H], 115.5
C-H: Clc1ccc([SiH2]Cc2cc[c]s2)cc1 + [H], 117.7

**FC(F)(F)C[SiH3]**

C-Si: [CH2]C(F)(F)F + [SiH3], 89.3
Si-H: FC(F)(F)C[SiH2] + [H], 93.1
C-C: F[C](F)F + [CH2][SiH3], 98.7
C-H: FC(F)(F)[CH][SiH3] + [H], 101.5
C-F: [F] + F[C](F)C[SiH3], 126.6